Conformers, computed (isolated molecules, atoms numbered as in the SMILES, hydrogens last, machine-learned potential, ±0.4 kJ/mol)

**CC(=O)N/C=C/[C@@H]1C[C@@H]1c1ccco1**

| conformer | shape | relative energy (kJ/mol) |
| --- | --- | --- |
| 1 | C1-C2-N4-C5 -177°; C2-N4-C5-C6 180°; C5-C6-C7-C8 -146°; C8-C9-C10-C11 23° | 0.0 |
| 2 | C1-C2-N4-C5 -178°; C2-N4-C5-C6 179°; C5-C6-C7-C8 -149°; C8-C9-C10-C11 166° | 0.8 |
| 3 | C1-C2-N4-C5 -179°; C2-N4-C5-C6 -179°; C5-C6-C7-C8 -21°; C8-C9-C10-C11 15° | 1.4 |
| 4 | C1-C2-N4-C5 -180°; C2-N4-C5-C6 177°; C5-C6-C7-C8 116°; C8-C9-C10-C11 16° | 5.4 |

**CC(=O)N/C=C\[C@@H]1C[C@@H]1c1ccco1**

| conformer | shape | relative energy (kJ/mol) |
| --- | --- | --- |
| 1 | C1-C2-N4-C5 174°; C2-N4-C5-C6 -176°; C5-C6-C7-C8 129°; C8-C9-C10-C11 -8° | 0.0 |
| 2 | C1-C2-N4-C5 178°; C2-N4-C5-C6 -177°; C5-C6-C7-C8 130°; C8-C9-C10-C11 -7° | 0.1 |
| 3 | C1-C2-N4-C5 -178°; C2-N4-C5-C6 180°; C5-C6-C7-C8 -63°; C8-C9-C10-C11 22° | 6.1 |
| 4 | C1-C2-N4-C5 -7°; C2-N4-C5-C6 -168°; C5-C6-C7-C8 128°; C8-C9-C10-C11 -1° | 7.5 |
| 5 | C1-C2-N4-C5 -177°; C2-N4-C5-C6 179°; C5-C6-C7-C8 -59°; C8-C9-C10-C11 169° | 8.1 |

**CC(=O)N/C=C\[C@@H]1C[C@H]1c1ccco1**

| conformer | shape | relative energy (kJ/mol) |
| --- | --- | --- |
| 1 | C1-C2-N4-C5 -180°; C2-N4-C5-C6 -178°; C5-C6-C7-C8 131°; C8-C9-C10-C11 -27° | 0.0 |
| 2 | C1-C2-N4-C5 -179°; C2-N4-C5-C6 -179°; C5-C6-C7-C8 131°; C8-C9-C10-C11 -155° | 3.4 |
| 3 | C1-C2-N4-C5 -178°; C2-N4-C5-C6 -179°; C5-C6-C7-C8 131°; C8-C9-C10-C11 -155° | 3.5 |
| 4 | C1-C2-N4-C5 -179°; C2-N4-C5-C6 -180°; C5-C6-C7-C8 131°; C8-C9-C10-C11 87° | 7.2 |
| 5 | C1-C2-N4-C5 179°; C2-N4-C5-C6 179°; C5-C6-C7-C8 -56°; C8-C9-C10-C11 -20° | 11.5 |

**CS[C@@H]1C[N@@]1[C@@H]1CO1**

| conformer | shape | relative energy (kJ/mol) |
| --- | --- | --- |
| 1 | C1-S2-C3-C4 138°; C4-N5-C6-C7 -128° | 0.0 |
| 2 | C1-S2-C3-C4 142°; C4-N5-C6-C7 15° | 8.9 |

**CS[C@@H]1C[N@@]1[C@H]1CO1**

| conformer | shape | relative energy (kJ/mol) |
| --- | --- | --- |
| 1 | C1-S2-C3-C4 140°; C4-N5-C6-C7 -53° | 0.0 |
| 2 | C1-S2-C3-C4 -91°; C4-N5-C6-C7 -52° | 3.9 |
| 3 | C1-S2-C3-C4 137°; C4-N5-C6-C7 -170° | 11.6 |
| 4 | C1-S2-C3-C4 137°; C4-N5-C6-C7 59° | 15.2 |

**CS[C@@H]1C[N@]1[C@@H]1CO1**

| conformer | shape | relative energy (kJ/mol) |
| --- | --- | --- |
| 1 | C1-S2-C3-C4 152°; C4-N5-C6-C7 176° | 0.0 |
| 2 | C1-S2-C3-C4 -87°; C4-N5-C6-C7 65° | 2.6 |
| 3 | C1-S2-C3-C4 -81°; C4-N5-C6-C7 -178° | 8.8 |
| 4 | C1-S2-C3-C4 155°; C4-N5-C6-C7 -55° | 13.5 |